Relaxed molecules, calculated positions (bohr). Atoms in the order of the SMILES, hydrogens last

C#CC/C=C/C=C\C=C\S

| atom | x (bohr) | y (bohr) | z (bohr) |
| --- | --- | --- | --- |
| C1 | -4.536 | -2.103 | -4.447 |
| C2 | -4.777 | -0.062 | -3.468 |
| C3 | -5.044 | 2.409 | -2.265 |
| C4 | -2.978 | 3.049 | -0.423 |
| C5 | -1.011 | 1.563 | 0.151 |
| C6 | 0.920 | 2.298 | 1.950 |
| C7 | 2.950 | 0.903 | 2.621 |
| C8 | 3.578 | -1.584 | 1.680 |
| C9 | 5.647 | -2.830 | 2.463 |
| S10 | 6.658 | -5.821 | 1.513 |
| H11 | -4.343 | -3.897 | -5.323 |
| H12 | -6.867 | 2.487 | -1.296 |
| H13 | -5.125 | 3.861 | -3.731 |
| H14 | -3.153 | 4.879 | 0.481 |
| H15 | -0.864 | -0.257 | -0.770 |
| H16 | 0.692 | 4.137 | 2.820 |
| H17 | 4.243 | 1.696 | 3.995 |
| H18 | 2.342 | -2.462 | 0.304 |
| H19 | 6.906 | -1.983 | 3.838 |
| H20 | 4.762 | -6.279 | -0.096 |

C4=C5 E: C3 and C6 on opposite sides
C6=C7 Z: C5 and C8 on the same side
C8=C9 E: C7 and S10 on opposite sides

N[C@H]1CN=NN1

| atom | x (bohr) | y (bohr) | z (bohr) |
| --- | --- | --- | --- |
| N1 | -0.484 | -2.493 | -1.507 |
| C2 | 0.555 | -0.885 | 0.457 |
| C3 | 1.346 | 1.787 | -0.301 |
| N4 | -0.953 | 3.316 | 0.141 |
| N5 | -2.412 | 2.116 | 1.550 |
| N6 | -1.397 | -0.195 | 2.267 |
| H7 | 0.909 | -3.254 | -2.572 |
| H8 | -1.624 | -1.490 | -2.673 |
| H9 | 2.068 | -1.907 | 1.397 |
| H10 | 2.818 | 2.521 | 0.944 |
| H11 | 1.953 | 1.965 | -2.254 |
| H12 | -2.777 | -1.480 | 2.553 |

C=CO[C@H](/C=C/F)[N+](=O)[O-]

| atom | x (bohr) | y (bohr) | z (bohr) |
| --- | --- | --- | --- |
| C1 | -0.035 | 4.709 | -0.635 |
| C2 | 2.032 | 3.408 | -0.046 |
| O3 | 2.236 | 0.847 | 0.298 |
| C4 | 0.034 | -0.533 | 0.145 |
| C5 | 0.540 | -3.174 | 0.931 |
| C6 | -0.964 | -4.299 | 2.583 |
| F7 | -0.575 | -6.674 | 3.314 |
| N8 | -0.900 | -0.600 | -2.615 |
| O9 | 0.682 | -0.681 | -4.272 |
| O10 | -3.188 | -0.643 | -2.891 |
| H11 | 0.134 | 6.728 | -0.824 |
| H12 | -1.868 | 3.876 | -0.965 |
| H13 | 3.853 | 4.280 | 0.230 |
| H14 | -1.531 | 0.332 | 1.163 |
| H15 | 2.145 | -4.128 | 0.106 |
| H16 | -2.593 | -3.449 | 3.474 |

C4 [C@H]: H14, C5, N8 anticlockwise seen from O3
C5=C6 E: C4 and F7 on opposite sides

O=CC(=O)/C=C\[C@H](O)[N+](=O)[O-]

| atom | x (bohr) | y (bohr) | z (bohr) |
| --- | --- | --- | --- |
| O1 | -4.920 | -1.514 | 4.662 |
| C2 | -4.296 | -2.620 | 2.775 |
| C3 | -2.305 | -1.612 | 0.945 |
| O4 | -1.838 | -2.932 | -0.883 |
| C5 | -1.137 | 0.816 | 1.623 |
| C6 | 0.590 | 2.163 | 0.342 |
| C7 | 1.798 | 1.675 | -2.192 |
| O8 | 0.528 | 0.288 | -3.926 |
| N9 | 4.379 | 0.457 | -1.531 |
| O10 | 5.990 | 1.894 | -0.719 |
| O11 | 4.570 | -1.812 | -1.795 |
| H12 | -5.095 | -4.450 | 2.195 |
| H13 | -1.765 | 1.547 | 3.425 |
| H14 | 1.284 | 3.862 | 1.246 |
| H15 | 2.338 | 3.467 | -3.037 |
| H16 | -0.129 | -1.231 | -3.127 |

C7 [C@H]: H15, O8, N9 anticlockwise seen from C6
C5=C6 Z: C3 and C7 on the same side

CC(=O)OC(CF)CF

| atom | x (bohr) | y (bohr) | z (bohr) |
| --- | --- | --- | --- |
| C1 | 2.805 | -1.053 | 4.347 |
| C2 | 0.457 | -0.887 | 2.777 |
| O3 | -1.579 | -1.733 | 3.326 |
| O4 | 0.912 | 0.375 | 0.603 |
| C5 | -1.204 | 0.668 | -1.058 |
| C6 | -1.652 | -1.698 | -2.588 |
| F7 | 0.451 | -2.212 | -4.062 |
| C8 | -0.537 | 2.920 | -2.690 |
| F9 | -2.578 | 3.438 | -4.244 |
| H10 | 4.301 | -1.949 | 3.260 |
| H11 | 3.436 | 0.843 | 4.833 |
| H12 | 2.415 | -2.126 | 6.047 |
| H13 | -2.904 | 1.058 | 0.039 |
| H14 | -3.260 | -1.411 | -3.839 |
| H15 | -1.987 | -3.306 | -1.356 |
| H16 | 1.095 | 2.511 | -3.872 |
| H17 | -0.169 | 4.568 | -1.519 |

C=CC/C=C/C(=O)OC

| atom | x (bohr) | y (bohr) | z (bohr) |
| --- | --- | --- | --- |
| C1 | -0.763 | -5.297 | 3.846 |
| C2 | -0.908 | -2.792 | 4.021 |
| C3 | 1.337 | -1.073 | 4.007 |
| C4 | 1.497 | 0.640 | 1.757 |
| C5 | 0.003 | 0.532 | -0.271 |
| C6 | 0.387 | 2.316 | -2.383 |
| O7 | 1.977 | 3.949 | -2.485 |
| O8 | -1.293 | 1.890 | -4.241 |
| C9 | -1.029 | 3.530 | -6.373 |
| H10 | -2.435 | -6.469 | 3.863 |
| H11 | 1.046 | -6.241 | 3.687 |
| H12 | -2.746 | -1.897 | 4.166 |
| H13 | 3.073 | -2.188 | 4.107 |
| H14 | 1.325 | 0.109 | 5.704 |
| H15 | 2.965 | 2.070 | 1.774 |
| H16 | -1.496 | -0.841 | -0.462 |
| H17 | 0.840 | 3.332 | -7.198 |
| H18 | -1.309 | 5.484 | -5.810 |
| H19 | -2.474 | 2.943 | -7.703 |

C4=C5 E: C3 and C6 on opposite sides